Conformers of OC/C=C\[C@@H]1C[C@H]1CCO (calculated, isolated molecules, atoms numbered as in the SMILES, hydrogens last, ±0.4 kJ/mol):

conformer  shape                                                                                                                      ΔE (kJ/mol)
1          H11-O1-C2-C3 44°; O1-C2-C3-C4 66°; C3-C4-C5-C6 122°; C6-C7-C8-C9 151°; C7-C8-C9-O10 -71°; hydrogen bond O10-H···O1 1.86 Å  0.00
2          H11-O1-C2-C3 61°; O1-C2-C3-C4 -123°; C3-C4-C5-C6 130°; C6-C7-C8-C9 -83°; C7-C8-C9-O10 -63°                                 9.59
3          H11-O1-C2-C3 -55°; O1-C2-C3-C4 125°; C3-C4-C5-C6 146°; C6-C7-C8-C9 -87°; C7-C8-C9-O10 64°                                  10.32
4          H11-O1-C2-C3 51°; O1-C2-C3-C4 -116°; C3-C4-C5-C6 143°; C6-C7-C8-C9 154°; C7-C8-C9-O10 -75°                                 10.75
5          H11-O1-C2-C3 56°; O1-C2-C3-C4 -123°; C3-C4-C5-C6 -74°; C6-C7-C8-C9 -87°; C7-C8-C9-O10 63°                                  11.57